Geometry (computed, gas phase, Å, at the energy minimum)

26
C11H10ClNO3
H -1.15 0.31 -2.63
C -0.84 0.19 0.74
H 2.13 1.95 -2.27
H 0.33 1.97 -2.68
H -3.45 -0.40 -2.05
C 2.96 -1.30 1.06
C 3.85 -0.57 1.73
C 2.01 0.56 -0.01
H 1.87 1.05 0.96
C -1.42 0.19 -1.59
O 2.03 -0.85 0.19
O -5.19 -1.01 -0.53
H -0.11 0.33 1.53
O -4.66 -0.99 1.58
N -4.40 -0.84 0.39
H -2.41 -0.39 2.09
C -3.04 -0.41 0.05
C 1.13 1.64 -2.03
H 2.90 -2.38 1.18
C -0.47 0.42 -0.59
C -2.12 -0.22 1.07
C -2.71 -0.22 -1.28
Cl 4.96 -1.34 2.81
H 3.97 0.49 1.65
H 2.96 0.89 -0.43
C 0.88 0.89 -0.94

Structure: C=C(CO/C=C/Cl)c1ccc([N+](=O)[O-])cc1

12
C4H4N2O2
H -0.11 -1.85 -0.21
N -0.32 1.30 -1.17
N 0.67 0.22 2.20
H 0.44 1.96 1.26
C -0.03 0.39 -0.15
O 0.55 -1.15 1.98
C -0.63 0.55 -2.17
C 0.37 0.89 1.15
C -0.21 -0.87 -0.63
H -0.92 0.86 -3.16
O -0.60 -0.78 -1.93
H 0.79 -1.52 2.83

Structure: O/N=C\c1cocn1

17
C3H7ClN2O2S2
Cl 2.32 0.30 2.16
C 0.57 -0.36 0.09
H -1.60 -1.96 0.07
O -1.20 -0.51 -1.82
N -0.33 -0.83 1.07
H -1.89 1.25 0.24
H -1.72 2.24 -1.24
N -0.93 -2.09 0.82
C -1.19 1.71 -0.45
H -0.50 2.37 0.05
H 2.23 1.09 -0.08
H 0.11 -0.85 1.98
S 2.03 -1.34 -0.43
H -0.22 -2.72 0.45
C 1.89 0.21 0.46
S -0.28 0.44 -1.28
O 0.70 1.06 -2.11

Structure: CS(=O)(=O)[C@@]1(NN)S[C@@H]1Cl